# Calculated conformers (gas phase, atoms numbered as in the SMILES, hydrogens last, ±0.4 kJ/mol)

## CO[C@]12CC[C@]3(F)CCO[C@@H]3[C@@]1([N+](=O)[O-])CCS2

conformer	shape	energy above the lowest (kJ/mol)
1	C1-O2-C3-C4 -57°; C11-C12-N13-O14 -65°	0.0
2	C1-O2-C3-C4 -57°; C11-C12-N13-O14 -42°	10.3
3	C1-O2-C3-C4 -151°; C11-C12-N13-O14 140°	18.9
4	C1-O2-C3-C4 -61°; C11-C12-N13-O14 -62°	19.5

## CO[C@]12CCC[C@H]([C@H](O)c3ccccc3)[C@H]1[C@@H](F)C[C@@H](CN)O2

conformer	shape	energy above the lowest (kJ/mol)
1	C1-O2-C3-C4 -55°; C6-C7-C8-O9 -65°; C7-C8-O9-H35 -12°; C7-C8-C10-C11 -71°; C19-C20-C21-N22 -177°; hydrogen bond O9-H···O2 1.96 Å	0.0
2	C1-O2-C3-C4 -61°; C6-C7-C8-O9 -174°; C7-C8-O9-H35 -171°; C7-C8-C10-C11 -113°; C19-C20-C21-N22 -169°	3.9
3	C1-O2-C3-C4 -58°; C6-C7-C8-O9 63°; C7-C8-O9-H35 -179°; C7-C8-C10-C11 -97°; C19-C20-C21-N22 -61°	6.3
4	C1-O2-C3-C4 -58°; C6-C7-C8-O9 -165°; C7-C8-O9-H35 74°; C7-C8-C10-C11 -106°; C19-C20-C21-N22 60°; hydrogen bond O9-H···O2 2.06 Å	8.1
5	C1-O2-C3-C4 -157°; C6-C7-C8-O9 -68°; C7-C8-O9-H35 16°; C7-C8-C10-C11 -69°; C19-C20-C21-N22 60°; hydrogen bond O9-H···O2 2.14 Å	11.4

## CO[C@]12CCC[C@H]([C@@H](O)c3ccccc3)[C@@H]1[C@@H](F)C[C@H](CN)O2

conformer	shape	energy above the lowest (kJ/mol)
1	C1-O2-C3-C4 -52°; C6-C7-C8-O9 -54°; C7-C8-O9-H35 -50°; C7-C8-C10-C11 -109°; C19-C20-C21-N22 70°; O2 on C3 axial; O23 on C3 equatorial; C8 on C7 axial; C17 on C16 equatorial; O2 on C3 axial; C4 on C3 equatorial; C7 on C16 equatorial; F18 on C17 equatorial; C21 on C20 axial; hydrogen bond O9-H···O2 1.79 Å	0.0
2	C1-O2-C3-C4 -57°; C6-C7-C8-O9 -62°; C7-C8-O9-H35 -45°; C7-C8-C10-C11 71°; C19-C20-C21-N22 -179°; hydrogen bond O9-H···O2 1.79 Å	3.2
3	C1-O2-C3-C4 -63°; C6-C7-C8-O9 -62°; C7-C8-O9-H35 -43°; C7-C8-C10-C11 71°; C19-C20-C21-N22 -53°; hydrogen bond O9-H···O2 1.79 Å	8.3
4	C1-O2-C3-C4 -53°; C6-C7-C8-O9 63°; C7-C8-O9-H35 -67°; C7-C8-C10-C11 -63°; C19-C20-C21-N22 70°; O2 on C3 axial; O23 on C3 equatorial; C8 on C7 axial; C17 on C16 equatorial; O2 on C3 axial; C4 on C3 equatorial; C7 on C16 equatorial; F18 on C17 equatorial; C21 on C20 axial	17.5
5	C1-O2-C3-C4 -54°; C6-C7-C8-O9 63°; C7-C8-O9-H35 -68°; C7-C8-C10-C11 -60°; C19-C20-C21-N22 -38°; O2 on C3 axial; O23 on C3 equatorial; C8 on C7 axial; C17 on C16 equatorial; O2 on C3 axial; C4 on C3 equatorial; C7 on C16 equatorial; F18 on C17 equatorial; C21 on C20 axial; hydrogen bond N22-H···O2 2.14 Å	20.1

## CO[C@]12CCC[C@H](NO)[C@@H]1CC2

conformer	shape	energy above the lowest (kJ/mol)
1	C1-O2-C3-C4 -66°; C6-C7-N8-O9 55°; C7-N8-O9-H24 124°; O2 on C3 axial; C12 on C3 equatorial; N8 on C7 axial; C11 on C10 equatorial; hydrogen bond N8-H···O2 2.08 Å	0.0
2	C1-O2-C3-C4 -78°; C6-C7-N8-O9 177°; C7-N8-O9-H24 -123°; hydrogen bond N8-H···O2 2.21 Å	10.3
3	C1-O2-C3-C4 -65°; C6-C7-N8-O9 -33°; C7-N8-O9-H24 -77°; O2 on C3 axial; C12 on C3 equatorial; N8 on C7 axial; C11 on C10 equatorial; hydrogen bond O9-H···O2 1.83 Å	12.6
4	C1-O2-C3-C4 -64°; C6-C7-N8-O9 93°; C7-N8-O9-H24 -128°; O2 on C3 axial; C12 on C3 equatorial; N8 on C7 axial; C11 on C10 equatorial	13.2
5	C1-O2-C3-C4 -71°; C6-C7-N8-O9 55°; C7-N8-O9-H24 125°; hydrogen bond N8-H···O2 2.20 Å	13.3